**Computed enthalpies of homolysis of CC(=O)NC(O)Cl (gas phase, 298.15 K, some bonds left out, ±0.4 kcal/mol)**

bond: radicals formed; enthalpy of homolysis (kcal/mol)
- C-C: [CH3] + O=[C]NC(O)Cl; 91.0
- C-N: C[C]=O + [NH]C(O)Cl; 95.9
- C-N: CC([NH])=O + O[CH]Cl; 96.4
- C-O: CC(=O)N[CH]Cl + [OH]; 96.0
- C-Cl: CC(=O)N[CH]O + [Cl]; 79.3
- C-H: [CH2]C(=O)NC(O)Cl + [H]; 98.5
- N-H: CC(=O)[N]C(O)Cl + [H]; 110.4
- C-H: CC(=O)N[C](O)Cl + [H]; 93.3